Calculated effects of one substituent (isolated molecules, 298.15 K, ±2 kJ/mol)

Bond dissociation enthalpy

substituent: molecule, product, bond dissociation enthalpy (kJ/mol)
- oxiranyl: O=C(CC1CO1)NCB(O)O, O=[C]CC1CO1 + [NH]CB(O)O, 410.7
- 4-fluorophenyl: O=C(Cc1ccc(F)cc1)NCB(O)O, O=[C]Cc1ccc(F)cc1 + [NH]CB(O)O, 410.9
- propargyl: C#CCCC(=O)NCB(O)O, C#CCC[C]=O + [NH]CB(O)O, 411.0
- acetoxy: CC(=O)OCC(=O)NCB(O)O, CC(=O)OC[C]=O + [NH]CB(O)O, 413.4
- methylthio: CSCC(=O)NCB(O)O, CSC[C]=O + [NH]CB(O)O, 418.5

- acetyl: CC(=O)c1cccc(NC(=O)C[N+](=O)[O-])c1, CC(=O)c1cc[c]c(NC(=O)C[N+](=O)[O-])c1 + [H], 475.6
- trifluoromethyl: O=C(C[N+](=O)[O-])Nc1cccc(C(F)(F)F)c1, O=C(C[N+](=O)[O-])Nc1[c]ccc(C(F)(F)F)c1 + [H], 476.1
- ethyl: CCc1cccc(NC(=O)C[N+](=O)[O-])c1, CCc1cc[c]c(NC(=O)C[N+](=O)[O-])c1 + [H], 476.1
- cyano: N#Cc1cccc(NC(=O)C[N+](=O)[O-])c1, N#Cc1cc[c]c(NC(=O)C[N+](=O)[O-])c1 + [H], 476.8
- nitro: O=C(C[N+](=O)[O-])Nc1cccc([N+](=O)[O-])c1, O=C(C[N+](=O)[O-])Nc1[c]ccc([N+](=O)[O-])c1 + [H], 478.9

Deprotonation enthalpy

substituent: molecule, product, deprotonation enthalpy (kJ/mol)
- bromo: COCC(Br)CO, COCC(Br)C[O-], 1522.8
- silyl: COCC([SiH3])CO, COCC([SiH3])C[O-], 1549.3
- amino: COCC(N)CO, COCC(N)C[O-], 1554.9
- vinyl: C=CC(CO)COC, C=CC(C[O-])COC, 1556.0
- cyclopropyl: COCC(CO)C1CC1, COCC(C[O-])C1CC1, 1567.9